## Heats of reaction, computed (isolated molecules, 298.15 K, machine-learned potential, ±4 kJ/mol)

reaction	type	reaction enthalpy (kJ/mol)
C=Cc1ccc2ccc(OC)cc2n1 + Br → COc1ccc2ccc(C(C)Br)nc2c1	addition of hydrogen bromide to the C=C bond	-70
C=Cc1ccc2ccc(OC)cc2n1 + O → COc1ccc2ccc(C(C)O)nc2c1	addition of water to the C=C bond	-52
C=Cc1ccc2ccc(OC)cc2n1 + C=CC=C → COc1ccc2ccc(C3CC=CCC3)nc2c1	Diels-Alder reaction with 1,3-butadiene	-160
C=Cc1ccc2ccc(OC)cc2n1 + ClCl → C=Cc1ccc2c(Cl)cc(OC)cc2n1 + Cl	chlorination of the aromatic ring	-122
C=Cc1ccc2ccc(OC)cc2n1 + O[N+](=O)[O-] → C=Cc1nc2cc(OC)ccc2cc1[N+](=O)[O-] + O	nitration of the aromatic ring with nitric acid	-107
C=Cc1ccc2ccc(OC)cc2n1 + Cl → COc1ccc2ccc(C(C)Cl)nc2c1	addition of hydrogen chloride to the C=C bond	-61
C=Cc1ccc2ccc(OC)cc2n1 + [H][H] → CCc1ccc2ccc(OC)cc2n1	hydrogenation of the C=C bond	-119
C=Cc1ccc2ccc(OC)cc2n1 + BrBr → COc1ccc2ccc(C(Br)CBr)nc2c1	addition of bromine to the C=C bond	-114
C=Cc1ccc2ccc(OC)nc2c1 + ClCl → C=Cc1cc(Cl)c2ccc(OC)nc2c1 + Cl	chlorination of the aromatic ring	-123
C=Cc1ccc2ccc(OC)nc2c1 + O[N+](=O)[O-] → C=Cc1cc([N+](=O)[O-])c2ccc(OC)nc2c1 + O	nitration of the aromatic ring with nitric acid	-114
C=Cc1ccc2ccc(OC)nc2c1 + ClCl → C=Cc1ccc2ccc(OCCl)nc2c1 + Cl	chlorination of a saturated carbon	-122
C=Cc1ccc2ccc(OC)nc2c1 + BrBr → COc1ccc2ccc(C(Br)CBr)cc2n1	addition of bromine to the C=C bond	-110
C=Cc1ccc2ccc(OC)nc2c1 + C → C=C + COc1ccc2ccc(C)cc2n1	exchange of groups with methane	29
C=Cc1ccc2ccc(OC)nc2c1 + O → COc1ccc2ccc(C(C)O)cc2n1	addition of water to the C=C bond	-41
C=Cc1ccc2ccc(OC)nc2c1 + Br → COc1ccc2ccc(C(C)Br)cc2n1	addition of hydrogen bromide to the C=C bond	-68
C=Cc1ccc2ccc(OC)nc2c1 + ClCl → C=Cc1ccc2cc(Cl)c(OC)nc2c1 + Cl	chlorination of the aromatic ring	-113
C=Cc1ccc2ccc(S)nc2c1 + C=CC=C → Sc1ccc2ccc(C3CC=CCC3)cc2n1	Diels-Alder reaction with 1,3-butadiene	-157
C=Cc1ccc2ccc(S)nc2c1 + O[N+](=O)[O-] → C=Cc1ccc2c([N+](=O)[O-])cc(S)nc2c1 + O	nitration of the aromatic ring with nitric acid	-103
C=Cc1ccc2ccc(S)nc2c1 + ClCl → C=Cc1ccc2cc(Cl)c(S)nc2c1 + Cl	chlorination of the aromatic ring	-118
C=Cc1ccc2ccc(S)nc2c1 + [H][H] → CCc1ccc2ccc(S)nc2c1	hydrogenation of the C=C bond	-118
C=Cc1ccc2ccc(S)nc2c1 + O[N+](=O)[O-] → C=Cc1cc2nc(S)ccc2cc1[N+](=O)[O-] + O	nitration of the aromatic ring with nitric acid	-108
C=Cc1ccc2ccc(S)nc2c1 + Cl → Sc1ccc2ccc(CCCl)cc2n1	addition of hydrogen chloride to the C=C bond	-52
C=Cc1ccc2ccc(S)nc2c1 + ClCl → C=Cc1cc(Cl)c2ccc(S)nc2c1 + Cl	chlorination of the aromatic ring	-122
C=Cc1ccc2ccc(S)nc2c1 + Cl → CC(Cl)c1ccc2ccc(S)nc2c1	addition of hydrogen chloride to the C=C bond	-59
C=Cc1ccc2ccc(SC)nc2c1 + Cl → CSc1ccc2ccc(C(C)Cl)cc2n1	addition of hydrogen chloride to the C=C bond	-59
C=Cc1ccc2ccc(SC)nc2c1 + O[N+](=O)[O-] → C=Cc1ccc2cc([N+](=O)[O-])c(SC)nc2c1 + O	nitration of the aromatic ring with nitric acid	-107
C=Cc1ccc2ccc(SC)nc2c1 + BrBr → CSc1ccc2ccc(C(Br)CBr)cc2n1	addition of bromine to the C=C bond	-110
C=Cc1ccc2ccc(SC)nc2c1 + ClCl → C=Cc1cc2nc(SC)ccc2cc1Cl + Cl	chlorination of the aromatic ring	-117
C=Cc1ccc2ccc(SC)nc2c1 + ClCl → C=Cc1ccc2cc(Cl)c(SC)nc2c1 + Cl	chlorination of the aromatic ring	-118
C=Cc1ccc2ccc(SC)nc2c1 + O → CSc1ccc2ccc(CCO)cc2n1	addition of water to the C=C bond	-31
C=Cc1ccc2ccc(SC)nc2c1 + OO → C=Cc1ccc2ccc(S(C)=O)nc2c1 + O	oxidation of the sulfur atom with hydrogen peroxide	-200
C=Cc1ccc2ccc(SC)nc2c1 + O → CSc1ccc2ccc(C(C)O)cc2n1	addition of water to the C=C bond	-41
C=Cc1ccc2ccccc2n1 + C → C=C + Cc1ccc2ccccc2n1	exchange of groups with methane	27
C=Cc1ccc2ccccc2n1 + ClCl → C=Cc1ccc2c(Cl)cccc2n1 + Cl	chlorination of the aromatic ring	-122
C=Cc1ccc2ccccc2n1 + BrBr → BrCC(Br)c1ccc2ccccc2n1	addition of bromine to the C=C bond	-113
C=Cc1ccc2ccccc2n1 + O[N+](=O)[O-] → C=Cc1cc([N+](=O)[O-])c2ccccc2n1 + O	nitration of the aromatic ring with nitric acid	-107
C=Cc1ccc2ccccc2n1 + O → CC(O)c1ccc2ccccc2n1	addition of water to the C=C bond	-52
C=Cc1ccc2ccccc2n1 + Br → BrCCc1ccc2ccccc2n1	addition of hydrogen bromide to the C=C bond	-66
C=Cc1ccc2ccccc2n1 + ClCl → C=Cc1ccc2cccc(Cl)c2n1 + Cl	chlorination of the aromatic ring	-116
C=Cc1ccc2ccccc2n1 + O → OCCc1ccc2ccccc2n1	addition of water to the C=C bond	-41
CC(=O)Nc1ccc2ccc(Br)cc2n1 + ClCl → CC(=O)Nc1ccc2ccc(Br)c(Cl)c2n1 + Cl	chlorination of the aromatic ring	-108
CC(=O)Nc1ccc2ccc(Br)cc2n1 + ClCl → CC(=O)Nc1ccc2c(Cl)cc(Br)cc2n1 + Cl	chlorination of the aromatic ring	-119
CC(=O)Nc1ccc2ccc(Br)cc2n1 + O → CC(=O)O + Nc1ccc2ccc(Br)cc2n1	hydrolysis of the C(=O)-N bond	3
CC(=O)Nc1ccc2ccc(Br)cc2n1 + O[N+](=O)[O-] → CC(=O)Nc1nc2cc(Br)ccc2cc1[N+](=O)[O-] + O	nitration of the aromatic ring with nitric acid	-96
CC(=O)Nc1ccc2ccc(Br)cc2n1 + O[N+](=O)[O-] → CC(=O)Nc1ccc2ccc(Br)c([N+](=O)[O-])c2n1 + O	nitration of the aromatic ring with nitric acid	-94
CC(=O)Nc1ccc2ccc(Br)cc2n1 + C → CC + O=CNc1ccc2ccc(Br)cc2n1	exchange of groups with methane	38
CC(=O)Nc1ccc2ccc(Br)cc2n1 + Cl → CC(=O)Nc1ccc2ccc(Cl)cc2n1 + Br	exchange of bromine for chlorine	4
CC(=O)Nc1ccc2ccc(Br)cc2n1 + ClCl → O=C(CCl)Nc1ccc2ccc(Br)cc2n1 + Cl	chlorination of a saturated carbon	-109
CC(=O)Nc1ccc2ccc(Br)nc2c1 + O[N+](=O)[O-] → CC(=O)Nc1ccc2ccc(Br)nc2c1[N+](=O)[O-] + O	nitration of the aromatic ring with nitric acid	-102
CC(=O)Nc1ccc2ccc(Br)nc2c1 + C → CC + O=CNc1ccc2ccc(Br)nc2c1	exchange of groups with methane	37
CC(=O)Nc1ccc2ccc(Br)nc2c1 + O[N+](=O)[O-] → CC(=O)Nc1ccc2cc([N+](=O)[O-])c(Br)nc2c1 + O	nitration of the aromatic ring with nitric acid	-91
CC(=O)Nc1ccc2ccc(Br)nc2c1 + ClCl → CC(=O)Nc1ccc2cc(Cl)c(Br)nc2c1 + Cl	chlorination of the aromatic ring	-109
CC(=O)Nc1ccc2ccc(Br)nc2c1 + Cl → CC(=O)Nc1ccc2ccc(Cl)nc2c1 + Br	exchange of bromine for chlorine	3
CC(=O)Nc1ccc2ccc(Br)nc2c1 + ClCl → CC(=O)Nc1cc2nc(Br)ccc2cc1Cl + Cl	chlorination of the aromatic ring	-121
CC(=O)Nc1ccc2ccc(Br)nc2c1 + O → CC(=O)O + Nc1ccc2ccc(Br)nc2c1	hydrolysis of the C(=O)-N bond	2
CC(=O)Nc1ccc2ccc(Br)nc2c1 + ClCl → O=C(CCl)Nc1ccc2ccc(Br)nc2c1 + Cl	chlorination of a saturated carbon	-112
CC(=O)Nc1ccc2ccc(C#N)nc2c1 + O → CC(=O)O + N#Cc1ccc2ccc(N)cc2n1	hydrolysis of the C(=O)-N bond	1
CC(=O)Nc1ccc2ccc(C#N)nc2c1 + ClCl → CC(=O)Nc1ccc2cc(Cl)c(C#N)nc2c1 + Cl	chlorination of the aromatic ring	-110
CC(=O)Nc1ccc2ccc(C#N)nc2c1 + C → C#N + CC(=O)Nc1ccc2ccc(C)nc2c1	exchange of groups with methane	19
CC(=O)Nc1ccc2ccc(C#N)nc2c1 + ClCl → N#Cc1ccc2ccc(NC(=O)CCl)cc2n1 + Cl	chlorination of a saturated carbon	-111
CC(=O)Nc1ccc2ccc(C#N)nc2c1 + O → CC(=O)Nc1ccc2ccc(C(N)=O)nc2c1	addition of water to the C≡N bond	-102
CC(=O)Nc1ccc2ccc(C#N)nc2c1 + O[N+](=O)[O-] → CC(=O)Nc1ccc2cc([N+](=O)[O-])c(C#N)nc2c1 + O	nitration of the aromatic ring with nitric acid	-94
CC(=O)Nc1ccc2ccc(C#N)nc2c1 + O[N+](=O)[O-] → CC(=O)Nc1cc([N+](=O)[O-])c2ccc(C#N)nc2c1 + O	nitration of the aromatic ring with nitric acid	-104
CC(=O)Nc1ccc2ccc(C#N)nc2c1 + C → CC + N#Cc1ccc2ccc(NC=O)cc2n1	exchange of groups with methane	38